Vibrations of CP(C)[C@]1(/C=C/[C@H]2CC[C@@H]3CCN[C@@H]32)CCC[C@@H](NO)C[C@H]1S, C18H33N2OPS, calculated (gas phase, harmonic)

Vibrational wavenumbers, cm⁻¹: 18, 27, 31, 55, 61, 75, 92, 102, 114, 120, 160, 174, 193, 199, 205, 212, 224, 228, 246, 268, 277, 291, 294, 312, 320, 328, 339, 360, 372, 381, 392, 420, 440, 474, 491, 510, 558, 580, 596, 630, 660, 692, 712, 726, 740, 758, 778, 800, 814, 821, 830, 851, 856, 865, 876, 889, 900, 912, 914, 940, 946, 950, 953, 966, 972, 982, 997, 1009, 1013, 1016, 1032, 1044, 1064, 1071, 1074, 1090, 1102, 1110, 1117, 1122, 1132, 1178, 1185, 1192, 1213, 1217, 1229, 1240, 1248, 1256, 1272, 1286, 1292, 1305, 1311, 1315, 1316, 1321, 1325, 1329, 1335, 1340, 1348, 1350, 1354, 1359, 1369, 1374, 1384, 1393, 1399, 1404, 1416, 1419, 1464, 1469, 1469, 1479, 1481, 1483, 1493, 1493, 1495, 1498, 1501, 1506, 1509, 1511, 1704, 2641, 2998, 3017, 3024, 3026, 3026, 3028, 3029, 3031, 3037, 3038, 3038, 3048, 3048, 3054, 3071, 3076, 3076, 3077, 3086, 3090, 3097, 3105, 3108, 3114, 3115, 3123, 3128, 3136, 3147, 3466, 3483, 3830
Zero-point energy: 310.9 kcal/mol
Entropy at 298.15 K (vibrations below 60 cm^-1 counted as 60): 692.6 J/(mol K)
Rotational constants (GHz): 0.346, 0.128, 0.110